Computed conformers (isolated molecules, atoms numbered as in the SMILES, hydrogens last, from a machine-learned potential, ±0.004 eV)

**CO/C(CCN)=N/CNC(C)=O**

{"conformer": "1", "shape": "C1-O2-C3-C4 -178°; O2-C3-C4-C5 56°; C3-C4-C5-N6 60°; C4-C5-N6-H20 -178°; C3-N7-C8-N9 104°; hydrogen bond N6-H···O12 2.18 Å", "energy_above_the_lowest_ev": 0.000}
{"conformer": "2", "shape": "C1-O2-C3-C4 -179°; O2-C3-C4-C5 -50°; C3-C4-C5-N6 -56°; C4-C5-N6-H20 -48°; C3-N7-C8-N9 -113°; hydrogen bond N6-H···O12 2.22 Å", "energy_above_the_lowest_ev": 0.015}
{"conformer": "3", "shape": "C1-O2-C3-C4 178°; O2-C3-C4-C5 -71°; C3-C4-C5-N6 -74°; C4-C5-N6-H20 163°; C3-N7-C8-N9 -85°; hydrogen bond N9-H···N6 2.12 Å", "energy_above_the_lowest_ev": 0.076}
{"conformer": "4", "shape": "C1-O2-C3-C4 178°; O2-C3-C4-C5 -72°; C3-C4-C5-N6 -60°; C4-C5-N6-H20 -172°; C3-N7-C8-N9 -179°", "energy_above_the_lowest_ev": 0.130}
{"conformer": "5", "shape": "C1-O2-C3-C4 -177°; O2-C3-C4-C5 85°; C3-C4-C5-N6 -180°; C4-C5-N6-H20 -69°; C3-N7-C8-N9 174°", "energy_above_the_lowest_ev": 0.151}

**CO/C(CCN)=N\CNC(C)=O**

{"conformer": "1", "shape": "C1-O2-C3-C4 -4°; O2-C3-C4-C5 175°; C3-C4-C5-N6 -68°; C4-C5-N6-H20 73°; C3-N7-C8-N9 179°", "energy_above_the_lowest_ev": 0.000}
{"conformer": "2", "shape": "C1-O2-C3-C4 9°; O2-C3-C4-C5 173°; C3-C4-C5-N6 -66°; C4-C5-N6-H20 -168°; C3-N7-C8-N9 -68°", "energy_above_the_lowest_ev": 0.027}
{"conformer": "3", "shape": "C1-O2-C3-C4 -5°; O2-C3-C4-C5 -179°; C3-C4-C5-N6 -178°; C4-C5-N6-H20 -71°; C3-N7-C8-N9 -176°", "energy_above_the_lowest_ev": 0.070}
{"conformer": "4", "shape": "C1-O2-C3-C4 17°; O2-C3-C4-C5 80°; C3-C4-C5-N6 64°; C4-C5-N6-H20 63°; C3-N7-C8-N9 178°", "energy_above_the_lowest_ev": 0.087}
{"conformer": "5", "shape": "C1-O2-C3-C4 -16°; O2-C3-C4-C5 -81°; C3-C4-C5-N6 176°; C4-C5-N6-H20 -177°; C3-N7-C8-N9 -179°", "energy_above_the_lowest_ev": 0.098}

**N#Cn1nccc1NN**

{"conformer": "1", "shape": "C6-C7-N8-N9 -20°; C7-N8-N9-H13 82°", "energy_above_the_lowest_ev": 0.000}
{"conformer": "2", "shape": "C6-C7-N8-N9 18°; C7-N8-N9-H13 95°", "energy_above_the_lowest_ev": 0.020}
{"conformer": "3", "shape": "C6-C7-N8-N9 -125°; C7-N8-N9-H13 -88°", "energy_above_the_lowest_ev": 0.037}
{"conformer": "4", "shape": "C6-C7-N8-N9 -130°; C7-N8-N9-H13 -145°", "energy_above_the_lowest_ev": 0.089}

**C=CC[SiH2]C**

{"conformer": "1", "shape": "C1-C2-C3-Si4 -106°; C2-C3-Si4-C5 62°", "energy_above_the_lowest_ev": 0.000}
{"conformer": "2", "shape": "C1-C2-C3-Si4 104°; C2-C3-Si4-C5 56°", "energy_above_the_lowest_ev": 0.015}
{"conformer": "3", "shape": "C1-C2-C3-Si4 -106°; C2-C3-Si4-C5 -176°", "energy_above_the_lowest_ev": 0.019}
{"conformer": "4", "shape": "C1-C2-C3-Si4 14°; C2-C3-Si4-C5 63°", "energy_above_the_lowest_ev": 0.082}
{"conformer": "5", "shape": "C1-C2-C3-Si4 0°; C2-C3-Si4-C5 -180°", "energy_above_the_lowest_ev": 0.086}

**CC[C@H]1C=C1Cl**

{"conformer": "1", "shape": "C1-C2-C3-C4 -29°", "energy_above_the_lowest_ev": 0.000}
{"conformer": "2", "shape": "C1-C2-C3-C4 -149°", "energy_above_the_lowest_ev": 0.006}
{"conformer": "3", "shape": "C1-C2-C3-C4 86°", "energy_above_the_lowest_ev": 0.007}

**CC#CC(=O)CC(=O)c1ccc(OC)cc1**

{"conformer": "1", "shape": "C3-C4-C6-C7 -56°; C4-C6-C7-O8 111°; C6-C7-C9-C10 -2°; C11-C12-O13-C14 0°", "energy_above_the_lowest_ev": 0.000}
{"conformer": "2", "shape": "C3-C4-C6-C7 59°; C4-C6-C7-O8 -109°; C6-C7-C9-C10 0°; C11-C12-O13-C14 0°", "energy_above_the_lowest_ev": 0.000}
{"conformer": "3", "shape": "C3-C4-C6-C7 61°; C4-C6-C7-O8 -108°; C6-C7-C9-C10 -179°; C11-C12-O13-C14 0°", "energy_above_the_lowest_ev": 0.012}
{"conformer": "4", "shape": "C3-C4-C6-C7 63°; C4-C6-C7-O8 -107°; C6-C7-C9-C10 179°; C11-C12-O13-C14 0°", "energy_above_the_lowest_ev": 0.012}
{"conformer": "5", "shape": "C3-C4-C6-C7 53°; C4-C6-C7-O8 -110°; C6-C7-C9-C10 -178°; C11-C12-O13-C14 1°", "energy_above_the_lowest_ev": 0.012}